Isomers of C12H18O2 (calculated, gas phase, 298.15 K, ±0.2 kcal/mol)

| isomer | enthalpy above the lowest of these (kcal/mol) |
| --- | --- |
| CC[C@@H](O)[C@@H](O)Cc1ccc(C)cc1 | 1.1 |
| CC[C@@H](O)[C@H](O)Cc1ccc(C)cc1 | 0.0 |